Tautomeric equilibria (computed, gas phase, 298.15 K, machine-learned potential, ±0.6 kcal/mol)

{"tautomer_a": "COC(=O)C1CC(OC(C)=O)OC1=O", "tautomer_b": "COC(O)=C1CC(OC(C)=O)OC1=O", "delta_h_a_to_b_kcal_per_mol": 10.8, "delta_g_a_to_b_kcal_per_mol": 11.4, "b_at_equilibrium": "<1"}
{"tautomer_a": "COC(=O)C1CC(OC(C)=O)OC1=O", "tautomer_b": "COC(=O)C1=C(O)OC(OC(C)=O)C1", "delta_h_a_to_b_kcal_per_mol": 9.3, "delta_g_a_to_b_kcal_per_mol": 9.8, "b_at_equilibrium": "<1"}
{"tautomer_a": "COC(=O)C1CC(OC(C)=O)OC1=O", "tautomer_b": "C=C(O)OC1CC(C(=O)OC)C(=O)O1", "delta_h_a_to_b_kcal_per_mol": 25.2, "delta_g_a_to_b_kcal_per_mol": 25.8, "b_at_equilibrium": "<1"}
{"tautomer_a": "COC(=O)C1CC(OC(C)=O)OC1=O", "tautomer_b": "C=C(O)OC1CC(=C(O)OC)C(=O)O1", "delta_h_a_to_b_kcal_per_mol": 35.6, "delta_g_a_to_b_kcal_per_mol": 36.9, "b_at_equilibrium": "<1"}
{"tautomer_a": "C=CCC(=O)c1cccc(C#N)c1", "tautomer_b": "C=CC=C(O)c1cccc(C#N)c1", "delta_h_a_to_b_kcal_per_mol": 4.8, "delta_g_a_to_b_kcal_per_mol": 4.8, "b_at_equilibrium": "<1"}
{"tautomer_a": "C=CCC(=O)c1cccc(C#N)c1", "tautomer_b": "CC=CC(=O)c1cccc(C#N)c1", "delta_h_a_to_b_kcal_per_mol": -4.1, "delta_g_a_to_b_kcal_per_mol": -4.5, "b_at_equilibrium": ">99"}
{"tautomer_a": "CN(C)COC(=O)NCS(C)(=O)=O", "tautomer_b": "CN(C)COC(O)=NCS(C)(=O)=O", "delta_h_a_to_b_kcal_per_mol": 16.7, "delta_g_a_to_b_kcal_per_mol": 17.3, "b_at_equilibrium": "<1"}
{"tautomer_a": "FC(F)(F)c1cccnc1Cc1ccccc1", "tautomer_b": "FC(F)(F)C1=CC=CNC1=Cc1ccccc1", "delta_h_a_to_b_kcal_per_mol": 16.6, "delta_g_a_to_b_kcal_per_mol": 16.3, "b_at_equilibrium": "<1"}